## Proton affinities (computed, gas phase, 298.15 K, from a machine-learned potential, ±2 kJ/mol)

### C#CC1CCCC(C2CC2)O1

ion formed: atom, proton affinity (kJ/mol)
C#CC1CCCC(C2CC2)[OH+]1: O, 849.9

### CSCOc1[nH]nc2nnc(NN)cc12

CSCOc1[nH]nc2[nH+]nc(NN)cc12: N, 991.5
CSCOc1[nH]nc2n[nH+]c(NN)cc12: N, 988.9
CSCOc1[nH][nH+]c2nnc(NN)cc12: N, 955.9
CSCOc1[nH]nc2nnc(N[NH3+])cc12: N, 921.9
CSCOc1[nH]nc2nnc([NH2+]N)cc12: N, 898.6
C[SH+]COc1[nH]nc2nnc(NN)cc12: S, 777.4
CSC[OH+]c1[nH]nc2nnc(NN)cc12: O, 734.7

### CP(C)NC(B(O)O)n1nnc(C(F)F)n1

C[PH+](C)NC(B(O)O)n1nnc(C(F)F)n1: P, 952.7
CP(C)NC(B(O)O)n1n[nH+]c(C(F)F)n1: N, 857.4

### CS(=O)(=O)c1ccc2nc(Cl)[nH]c2c1

CS(=O)(=O)c1ccc2[nH+]c(Cl)[nH]c2c1: N, 899.3
CS(=O)(=[OH+])c1ccc2nc(Cl)[nH]c2c1: O, 833.6

### CON1CCC(C#N)C1

CO[NH+]1CCC(C#N)C1: N, 885.4
CON1CCC(C#[NH+])C1: N, 826.1
C[OH+]N1CCC(C#N)C1: O, 767.9

### c1csc(C2COCO2)c1

c1csc(C2COC[OH+]2)c1: O, 820.9
c1csc(C2C[OH+]CO2)c1: O, 797.6